Calculated enthalpies of homolysis (gas phase, 298.15 K, some bonds left out, from a machine-learned potential, ±0.4 kcal/mol)

O=CC(=O)[N+](=O)[O-]

bond: radicals formed | enthalpy of homolysis (kcal/mol)
C-N: O=[C]C=O + O=[N+][O-] | 41.6
C-H: O=[C]C(=O)[N+](=O)[O-] + [H] (hydrogen atom) | 81.1

C=CCOCN(C)C

C-O: [CH2]C=C (allyl radical) + CN(C)C[O] | 69.9
C-N: C=CCOC[N]C + [CH3] (methyl radical) | 80.0
C-H: C=C[CH]OCN(C)C + [H] (hydrogen atom) | 80.2
C-N: [CH2]OCC=C + C[N]C | 80.6
C-O: C=CC[O] + [CH2]N(C)C | 81.8
C-H: [CH2]N(C)COCC=C + [H] (hydrogen atom) | 92.3
C-H: C=CCO[CH]N(C)C + [H] (hydrogen atom) | 93.6
C-C: [CH]=C (vinyl radical) + [CH2]OCN(C)C | 96.5
C-H: C=[C]COCN(C)C + [H] (hydrogen atom) | 109.5
C-H: [CH]=CCOCN(C)C + [H] (hydrogen atom) | 111.5